Fish cut from gold, Au38, computed

Root-mean-square spreads of the atoms along three axes (Å): as cut 5.1 × 2.2 × 1.6, relaxed 3.8 × 1.9 × 1.8

Energy released: 12.2 eV, error not measured